Enthalpies of isomers, computed (isolated molecules, 298.15 K)

**C10H23N5O3 (±0.3 kcal/mol)**

isomer	enthalpy above the lowest of these (kcal/mol)
C[C@H](CN)O[C@]1(N)CC[C@](NO)(NCC(N)=O)C1	4.3
C[C@H](CN)O[C@@]1(N)CC[C@](NO)(NCC(N)=O)C1	2.0
C[C@H](CN)O[C@@]1(N)CC[C@@](NO)(NCC(N)=O)C1	0.0
C[C@H](CN)O[C@]1(N)CC[C@@](NO)(NCC(N)=O)C1	3.4

**C11H20O (±0.5 kcal/mol)**

isomer	enthalpy above the lowest of these (kcal/mol)
CCO[C@H]1CCC[C@H]2CCC[C@@H]21	0.0
C[C@]12CCCCC[C@H]1COCC2	3.5
CC[C@H]1C[C@H]2CCC[C@@H]2CCO1	3.0
C1CC[C@H]2CCOCCC[C@@H]2C1	5.0

**C12H15FO2 (±0.7 kcal/mol)**

isomer	enthalpy above the lowest of these (kcal/mol)
CC(C)[C@H](O)C(=O)Cc1ccc(F)cc1	16.7
CC(=O)CC[C@H](CO)c1ccc(F)cc1	19.4
CC[C@H](O)CC(=O)Cc1ccc(F)cc1	16.9
CCC(=O)O[C@H](C)Cc1ccc(F)cc1	5.2
CC(C)[C@H](Cc1ccc(F)cc1)C(=O)O	0.0
C=CCC[C@](O)(OC)c1ccc(F)cc1	38.5
O=CC[C@H](CCCO)c1ccc(F)cc1	28.8